# Proton affinities (computed, isolated molecules, 298.15 K, ±2 kJ/mol)

## CC(=O)NCNc1cccc(S)c1

| ion formed | atom | proton affinity (kJ/mol) |
| --- | --- | --- |
| CC(=O)NC[NH2+]c1cccc(S)c1 | N | 930.6 |
| CC(=[OH+])NCNc1cccc(S)c1 | O | 913.6 |
| CC(=O)NCNc1cccc([SH2+])c1 | S | 835.4 |

## CC(=O)Nc1cccc(NCBr)c1

| ion formed | atom | proton affinity (kJ/mol) |
| --- | --- | --- |
| CC(=[OH+])Nc1cccc(NCBr)c1 | O | 914.1 |
| CC(=O)Nc1cccc([NH2+]CBr)c1 | N | 885.5 |

## CC(=O)Nc1cccc(NCC#N)c1

| ion formed | atom | proton affinity (kJ/mol) |
| --- | --- | --- |
| CC(=[OH+])Nc1cccc(NCC#N)c1 | O | 911.9 |
| CC(=O)Nc1cccc([NH2+]CC#N)c1 | N | 876.0 |

## CC(=O)Nc1cccc(NCC(=O)O)c1

| ion formed | atom | proton affinity (kJ/mol) |
| --- | --- | --- |
| CC(=O)Nc1cccc([NH2+]CC(=O)O)c1 | N | 920.4 |
| CC(=[OH+])Nc1cccc(NCC(=O)O)c1 | O | 897.8 |

## CC(=O)Nc1cccc(NCC(N)=O)c1

| ion formed | atom | proton affinity (kJ/mol) |
| --- | --- | --- |
| CC(=O)Nc1cccc([NH2+]CC(N)=O)c1 | N | 939.3 |
| CC(=O)Nc1cccc(NCC(N)=[OH+])c1 | O | 924.5 |
| CC(=[OH+])Nc1cccc(NCC(N)=O)c1 | O | 911.4 |

## CC(=O)Nc1cccc(NCC2CC2)c1

| ion formed | atom | proton affinity (kJ/mol) |
| --- | --- | --- |
| CC(=O)Nc1cccc([NH2+]CC2CC2)c1 | N | 949.0 |
| CC(=[OH+])Nc1cccc(NCC2CC2)c1 | O | 922.5 |

## CC(=O)Nc1cccc(NCC=O)c1

| ion formed | atom | proton affinity (kJ/mol) |
| --- | --- | --- |
| CC(=O)Nc1cccc([NH2+]CC=O)c1 | N | 916.7 |
| CC(=[OH+])Nc1cccc(NCC=O)c1 | O | 912.3 |

## CC(=O)Nc1cccc(NCCN)c1

| ion formed | atom | proton affinity (kJ/mol) |
| --- | --- | --- |
| CC(=O)Nc1cccc(NCC[NH3+])c1 | N | 998.3 |
| CC(=O)Nc1cccc([NH2+]CCN)c1 | N | 972.0 |
| CC(=[OH+])Nc1cccc(NCCN)c1 | O | 911.4 |